Calculated conformers (gas phase, atoms numbered as in the SMILES, hydrogens last, from a machine-learned potential, ±0.4 kJ/mol)

CC(=O)O[C@@H]1C[C@H](CO)C(=O)O1:

| conformer | shape | energy above the lowest (kJ/mol) |
| --- | --- | --- |
| 1 | C1-C2-O4-C5 -177°; C2-O4-C5-C6 -162°; C6-C7-C8-O9 -61°; C7-C8-O9-H22 -75° | 0.0 |
| 2 | C1-C2-O4-C5 -177°; C2-O4-C5-C6 -81°; C6-C7-C8-O9 179°; C7-C8-O9-H22 55°; hydrogen bond O9-H···O11 2.12 Å | 2.5 |
| 3 | C1-C2-O4-C5 -177°; C2-O4-C5-C6 -82°; C6-C7-C8-O9 -60°; C7-C8-O9-H22 -77° | 3.3 |
| 4 | C1-C2-O4-C5 177°; C2-O4-C5-C6 63°; C6-C7-C8-O9 -39°; C7-C8-O9-H22 -53°; hydrogen bond O9-H···O3 2.01 Å | 4.4 |
| 5 | C1-C2-O4-C5 177°; C2-O4-C5-C6 -76°; C6-C7-C8-O9 -48°; C7-C8-O9-H22 -67° | 4.7 |

c1ccc(C[C@@H]2CCN(C3CC3)C2)cc1:

| conformer | shape | energy above the lowest (kJ/mol) |
| --- | --- | --- |
| 1 | C3-C4-C5-C6 75°; C4-C5-C6-C7 -178°; C8-N9-C10-C11 -86° | 0.0 |
| 2 | C3-C4-C5-C6 -102°; C4-C5-C6-C7 178°; C8-N9-C10-C11 156° | 1.3 |
| 3 | C3-C4-C5-C6 109°; C4-C5-C6-C7 -65°; C8-N9-C10-C11 86° | 2.4 |
| 4 | C3-C4-C5-C6 52°; C4-C5-C6-C7 46°; C8-N9-C10-C11 -154° | 12.4 |

O=C(OB(O)O)c1cc(S(=O)(=O)N[C@@H]2CCSC2)cc(F)n1:

| conformer | shape | energy above the lowest (kJ/mol) |
| --- | --- | --- |
| 1 | O1-C2-O3-B4 -1°; C2-O3-B4-O5 -1°; O3-B4-O5-H23 1°; O3-B4-O6-H24 180°; O1-C2-C7-C8 173°; hydrogen bond O5-H···O1 1.90 Å | 0.0 |
| 2 | O1-C2-O3-B4 1°; C2-O3-B4-O5 180°; O3-B4-O5-H23 -180°; O3-B4-O6-H24 0°; O1-C2-C7-C8 -5°; hydrogen bond O6-H···O1 1.90 Å | 7.0 |
| 3 | O1-C2-O3-B4 139°; C2-O3-B4-O5 -35°; O3-B4-O5-H23 -178°; O3-B4-O6-H24 -9°; O1-C2-C7-C8 -9° | 21.0 |
| 4 | O1-C2-O3-B4 -140°; C2-O3-B4-O5 -155°; O3-B4-O5-H23 7°; O3-B4-O6-H24 178°; O1-C2-C7-C8 13° | 22.2 |
| 5 | O1-C2-O3-B4 143°; C2-O3-B4-O5 146°; O3-B4-O5-H23 173°; O3-B4-O6-H24 179°; O1-C2-C7-C8 -5° | 33.5 |

CN(C)C(=O)c1cnn(C)n1:

| conformer | shape | energy above the lowest (kJ/mol) |
| --- | --- | --- |
| 1 | C1-N2-C4-O5 -5°; N2-C4-C6-C7 164° | 0.0 |
| 2 | C1-N2-C4-O5 169°; N2-C4-C6-C7 165° | 0.0 |
| 3 | C1-N2-C4-O5 1°; N2-C4-C6-C7 -165° | 0.1 |
| 4 | C1-N2-C4-O5 -165°; N2-C4-C6-C7 -162° | 0.1 |
| 5 | C1-N2-C4-O5 1°; N2-C4-C6-C7 -56° | 12.1 |